# Enthalpies of homolysis, calculated (isolated molecules, 298.15 K, some bonds left out, ±1.9 kJ/mol)

## COC(=O)COCN

bond: radicals formed, enthalpy of homolysis (kJ/mol)
- C-O: C[O] + NCOC[C]=O, 416
- C-C: CO[C]=O + [CH2]OCN, 367
- C-O: [CH2]C(=O)OC + NC[O], 331
- C-O: COC(=O)C[O] + [CH2]N, 359
- C-N: [CH2]OCC(=O)OC + [NH2], 374
- C-H: [CH2]OC(=O)COCN + [H], 417
- C-H: COC(=O)[CH]OCN + [H], 358
- C-H: COC(=O)CO[CH]N + [H], 398
- N-H: COC(=O)COC[NH] + [H], 426

## COC(=O)COCS

- C-O: [CH3] + [O]C(=O)COCS, 373
- C-O: C[O] + O=[C]COCS, 417
- C-C: CO[C]=O + [CH2]OCS, 374
- C-O: [CH2]C(=O)OC + [O]CS, 335
- C-O: COC(=O)C[O] + [CH2]S, 345
- C-S: [CH2]OCC(=O)OC + [SH], 310
- C-H: [CH2]OC(=O)COCS + [H], 417
- C-H: COC(=O)[CH]OCS + [H], 373
- C-H: COC(=O)CO[CH]S + [H], 400
- S-H: COC(=O)COC[S] + [H], 364